**Calculated electron affinities of radicals (gas phase, 298.15 K, machine-learned potential, ±0.5 kcal/mol)**

radical: anion | electron affinity (kcal/mol)
C=CCCC#C[NH]: C=CCCC#C[NH-] | 36.6
CC(=O)C1N[C]1C=O: CC(=O)C1N[C-]1C=O | 47.9
CC(=O)C1[N]C1C=O: CC(=O)C1[N-]C1C=O | 48.6
CC(=O)[C]1NC1C=O: CC(=O)[C-]1NC1C=O | 51.4
[CH2]C(=O)C1NC1C=O: [CH2-]C(=O)C1NC1C=O | 59.3
N#C[C](NC(=O)c1ccccc1)C(=O)O: N#C[C-](NC(=O)c1ccccc1)C(=O)O | 66.1
[NH]C(=O)C1=CCCC1C(F)F: [NH-]C(=O)C1=CCCC1C(F)F | 74.7
O=C(O)[CH]C(=O)c1ccc([N+](=O)[O-])cc1: O=C(O)[CH-]C(=O)c1ccc([N+](=O)[O-])cc1 | 88.6
[O]C(=O)CC(=O)c1ccc([N+](=O)[O-])cc1: O=C([O-])CC(=O)c1ccc([N+](=O)[O-])cc1 | 97.8
N#CC([N]C(=O)c1ccccc1)C(=O)O: N#CC([N-]C(=O)c1ccccc1)C(=O)O | 102.5
N#CC(NC(=O)c1ccccc1)C([O])=O: N#CC(NC(=O)c1ccccc1)C(=O)[O-] | 109.0